## Conformers of CC(C)(C)/C=C\C=C\c1ccc(C#N)cc1, calculated (gas phase, atoms numbered as in the SMILES, hydrogens last, ±0.4 kJ/mol)

| conformer | shape | energy above the lowest (kJ/mol) |
| --- | --- | --- |
| 1 | C1-C2-C5-C6 -61°; C5-C6-C7-C8 179°; C7-C8-C9-C10 -7° | 0.00 |
| 2 | C1-C2-C5-C6 2°; C5-C6-C7-C8 179°; C7-C8-C9-C10 -6° | 1.08 |